## Computed bond strengths (isolated molecules, 298.15 K, machine-learned potential, ±0.6 kcal/mol)

### C#CCOc1cccc(OC(C)=O)c1

| bond | radicals formed | bond dissociation enthalpy (kcal/mol) |
| --- | --- | --- |
| C-C | [C]#C + [CH2]Oc1cccc(OC(C)=O)c1 | 119.9 |
| C-O | C#C[CH2] + CC(=O)Oc1cccc([O])c1 | 53.0 |
| C-O | C#CC[O] + CC(=O)Oc1c[c]ccc1 | 102.5 |
| C-O | C#CCOc1c[c]ccc1 + CC([O])=O | 100.0 |
| C-O | C#CCOc1cccc([O])c1 + C[C]=O | 75.2 |
| C-C | C#CCOc1cccc(O[C]=O)c1 + [CH3] | 93.1 |
| C-H | [C]#CCOc1cccc(OC(C)=O)c1 + [H] | 133.4 |
| C-H | C#C[CH]Oc1cccc(OC(C)=O)c1 + [H] | 86.4 |
| C-H | C#CCOc1[c]ccc(OC(C)=O)c1 + [H] | 113.7 |
| C-H | C#CCOc1c[c]cc(OC(C)=O)c1 + [H] | 113.0 |
| C-H | C#CCOc1cc[c]c(OC(C)=O)c1 + [H] | 115.0 |
| C-H | C#CCOc1cccc(OC([CH2])=O)c1 + [H] | 98.5 |
| C-H | C#CCOc1[c]c(OC(C)=O)ccc1 + [H] | 113.0 |

### C#CCOc1cccc(S(C)(=O)=O)c1

| bond | radicals formed | bond dissociation enthalpy (kcal/mol) |
| --- | --- | --- |
| C-C | [C]#C + [CH2]Oc1cccc(S(C)(=O)=O)c1 | 120.5 |
| C-O | C#C[CH2] + CS(=O)(=O)c1cccc([O])c1 | 55.5 |
| C-O | C#CC[O] + CS(=O)(=O)c1c[c]ccc1 | 103.2 |
| C-S | C#CCOc1c[c]ccc1 + C[S](=O)=O | 83.5 |
| C-S | C#CCOc1cccc([S](=O)=O)c1 + [CH3] | 71.9 |
| C-H | [C]#CCOc1cccc(S(C)(=O)=O)c1 + [H] | 133.5 |
| C-H | C#C[CH]Oc1cccc(S(C)(=O)=O)c1 + [H] | 87.3 |
| C-H | C#CCOc1[c]ccc(S(C)(=O)=O)c1 + [H] | 113.7 |
| C-H | C#CCOc1c[c]cc(S(C)(=O)=O)c1 + [H] | 113.2 |
| C-H | C#CCOc1cc[c]c(S(C)(=O)=O)c1 + [H] | 115.5 |
| C-H | C#CCOc1cccc(S([CH2])(=O)=O)c1 + [H] | 104.3 |
| C-H | C#CCOc1[c]c(S(C)(=O)=O)ccc1 + [H] | 114.1 |

### C#Cc1cccc(OCBr)c1

| bond | radicals formed | bond dissociation enthalpy (kcal/mol) |
| --- | --- | --- |
| C-C | [C]#C + BrCOc1c[c]ccc1 | 139.5 |
| C-O | C#Cc1c[c]ccc1 + [O]CBr | 100.1 |
| C-O | C#Cc1cccc([O])c1 + [CH2]Br | 67.0 |
| C-Br | C#Cc1cccc(O[CH2])c1 + [Br] | 68.3 |
| C-H | [C]#Cc1cccc(OCBr)c1 + [H] | 131.0 |
| C-H | C#Cc1[c]ccc(OCBr)c1 + [H] | 115.0 |
| C-H | C#Cc1c[c]cc(OCBr)c1 + [H] | 113.2 |
| C-H | C#Cc1cc[c]c(OCBr)c1 + [H] | 113.2 |
| C-H | C#Cc1cccc(O[CH]Br)c1 + [H] | 97.3 |
| C-H | C#Cc1[c]c(OCBr)ccc1 + [H] | 114.1 |

### C#Cc1cccc(OCC(=O)O)c1

| bond | radicals formed | bond dissociation enthalpy (kcal/mol) |
| --- | --- | --- |
| C-C | [C]#C + O=C(O)COc1c[c]ccc1 | 139.6 |
| C-O | C#Cc1c[c]ccc1 + [O]CC(=O)O | 101.7 |
| C-O | C#Cc1cccc([O])c1 + [CH2]C(=O)O | 60.2 |
| C-C | C#Cc1cccc(O[CH2])c1 + O=[C]O | 87.1 |
| C-O | C#Cc1cccc(OC[C]=O)c1 + [OH] | 108.5 |
| C-H | [C]#Cc1cccc(OCC(=O)O)c1 + [H] | 130.4 |
| C-H | C#Cc1[c]ccc(OCC(=O)O)c1 + [H] | 115.0 |
| C-H | C#Cc1c[c]cc(OCC(=O)O)c1 + [H] | 113.0 |
| C-H | C#Cc1cc[c]c(OCC(=O)O)c1 + [H] | 112.7 |
| C-H | C#Cc1cccc(O[CH]C(=O)O)c1 + [H] | 89.4 |
| O-H | C#Cc1cccc(OCC([O])=O)c1 + [H] | 110.9 |
| C-H | C#Cc1[c]c(OCC(=O)O)ccc1 + [H] | 113.5 |

### C#Cc1cccc(OCC(=O)OC)c1

| bond | radicals formed | bond dissociation enthalpy (kcal/mol) |
| --- | --- | --- |
| C-C | [C]#C + COC(=O)COc1c[c]ccc1 | 139.6 |
| C-O | C#Cc1c[c]ccc1 + COC(=O)C[O] | 102.6 |
| C-O | C#Cc1cccc([O])c1 + [CH2]C(=O)OC | 60.7 |
| C-C | C#Cc1cccc(O[CH2])c1 + CO[C]=O | 88.4 |
| C-O | C#Cc1cccc(OC[C]=O)c1 + C[O] | 99.9 |
| C-O | C#Cc1cccc(OCC([O])=O)c1 + [CH3] | 89.4 |
| C-H | [C]#Cc1cccc(OCC(=O)OC)c1 + [H] | 130.3 |
| C-H | C#Cc1[c]ccc(OCC(=O)OC)c1 + [H] | 115.0 |
| C-H | C#Cc1c[c]cc(OCC(=O)OC)c1 + [H] | 113.0 |
| C-H | C#Cc1cc[c]c(OCC(=O)OC)c1 + [H] | 112.9 |
| C-H | C#Cc1cccc(O[CH]C(=O)OC)c1 + [H] | 89.8 |
| C-H | C#Cc1cccc(OCC(=O)O[CH2])c1 + [H] | 99.9 |
| C-H | C#Cc1[c]c(OCC(=O)OC)ccc1 + [H] | 113.6 |

### C#Cc1cccc(OCC(C)=O)c1

| bond | radicals formed | bond dissociation enthalpy (kcal/mol) |
| --- | --- | --- |
| C-C | [C]#C + CC(=O)COc1c[c]ccc1 | 139.5 |
| C-O | C#Cc1c[c]ccc1 + CC(=O)C[O] | 101.0 |
| C-O | C#Cc1cccc([O])c1 + [CH2]C(C)=O | 60.6 |
| C-C | C#Cc1cccc(O[CH2])c1 + C[C]=O | 80.2 |
| C-C | C#Cc1cccc(OC[C]=O)c1 + [CH3] | 86.1 |
| C-H | [C]#Cc1cccc(OCC(C)=O)c1 + [H] | 131.1 |
| C-H | C#Cc1[c]ccc(OCC(C)=O)c1 + [H] | 115.0 |
| C-H | C#Cc1c[c]cc(OCC(C)=O)c1 + [H] | 113.0 |
| C-H | C#Cc1cc[c]c(OCC(C)=O)c1 + [H] | 113.1 |
| C-H | C#Cc1cccc(O[CH]C(C)=O)c1 + [H] | 86.7 |
| C-H | C#Cc1cccc(OCC([CH2])=O)c1 + [H] | 96.1 |
| C-H | C#Cc1[c]c(OCC(C)=O)ccc1 + [H] | 114.1 |

### C#Cc1cccc(OCC(N)=O)c1

| bond | radicals formed | bond dissociation enthalpy (kcal/mol) |
| --- | --- | --- |
| C-C | [C]#C + NC(=O)COc1c[c]ccc1 | 139.5 |
| C-O | C#Cc1c[c]ccc1 + NC(=O)C[O] | 100.9 |
| C-O | C#Cc1cccc([O])c1 + [CH2]C(N)=O | 64.5 |
| C-C | C#Cc1cccc(O[CH2])c1 + N[C]=O | 85.4 |
| C-N | C#Cc1cccc(OC[C]=O)c1 + [NH2] | 101.6 |
| C-H | [C]#Cc1cccc(OCC(N)=O)c1 + [H] | 131.1 |
| C-H | C#Cc1[c]ccc(OCC(N)=O)c1 + [H] | 115.1 |
| C-H | C#Cc1c[c]cc(OCC(N)=O)c1 + [H] | 113.1 |
| C-H | C#Cc1cc[c]c(OCC(N)=O)c1 + [H] | 113.3 |
| C-H | C#Cc1cccc(O[CH]C(N)=O)c1 + [H] | 91.0 |
| N-H | C#Cc1cccc(OCC([NH])=O)c1 + [H] | 115.6 |
| C-H | C#Cc1[c]c(OCC(N)=O)ccc1 + [H] | 114.3 |

### C#Cc1cccc(OCC=O)c1

| bond | radicals formed | bond dissociation enthalpy (kcal/mol) |
| --- | --- | --- |
| C-C | [C]#C + O=CCOc1c[c]ccc1 | 139.5 |
| C-O | C#Cc1c[c]ccc1 + [O]CC=O | 101.5 |
| C-O | C#Cc1cccc([O])c1 + [CH2]C=O | 58.3 |
| C-C | C#Cc1cccc(O[CH2])c1 + [CH]=O | 79.1 |
| C-H | [C]#Cc1cccc(OCC=O)c1 + [H] | 130.9 |
| C-H | C#Cc1[c]ccc(OCC=O)c1 + [H] | 115.0 |
| C-H | C#Cc1c[c]cc(OCC=O)c1 + [H] | 113.1 |
| C-H | C#Cc1cc[c]c(OCC=O)c1 + [H] | 113.0 |
| C-H | C#Cc1cccc(O[CH]C=O)c1 + [H] | 85.1 |
| C-H | C#Cc1cccc(OC[C]=O)c1 + [H] | 89.8 |
| C-H | C#Cc1[c]c(OCC=O)ccc1 + [H] | 114.0 |